# Reaction thermochemistry (computed, gas phase, 298.15 K, machine-learned potential, ±0.03 eV)

{"reaction": "CP(C)c1n[nH]nc1Cl + chlorine, ClCl -> CP(CCl)c1n[nH]nc1Cl + hydrogen chloride, Cl", "delta_h_ev": -1.154}
{"reaction": "O=C(OO)c1cccc(CF)c1 + chlorine, ClCl -> O=C(OO)c1cccc(CF)c1Cl + hydrogen chloride, Cl", "delta_h_ev": -1.070}
{"reaction": "CS(=O)(=O)c1ccc(F)s1 + chlorine, ClCl -> CS(=O)(=O)c1cc(Cl)c(F)s1 + hydrogen chloride, Cl", "delta_h_ev": -1.075}
{"reaction": "CC(=O)OCC(=O)N(C)CF + methane, C -> CC(=O)N(C)CF + methyl acetate, COC(C)=O", "delta_h_ev": 0.049}